**Bond dissociation enthalpies of CC(C)c1cccc2ccc(CO)cc12 (computed, isolated molecules, 298.15 K, from a machine-learned potential, ±0.6 kcal/mol)**

bond: radicals formed; bond dissociation enthalpy (kcal/mol)
C-C: methyl radical, [CH3] + C[CH]c1cccc2ccc(CO)cc12; 75.0
C-C: isopropyl radical, C[CH]C + OCc1ccc2ccc[c]c2c1; 99.1
C-C: CC(C)c1cccc2cc[c]cc12 + [CH2]O; 98.9
C-O: [CH2]c1ccc2cccc(C(C)C)c2c1 + hydroxyl radical, [OH]; 79.9
C-H: [CH2]C(C)c1cccc2ccc(CO)cc12 + hydrogen atom, [H]; 101.4
C-H: C[C](C)c1cccc2ccc(CO)cc12 + hydrogen atom, [H]; 88.4
C-H: CC(C)c1[c]ccc2ccc(CO)cc12 + hydrogen atom, [H]; 111.4
C-H: CC(C)c1c[c]cc2ccc(CO)cc12 + hydrogen atom, [H]; 111.8
C-H: CC(C)c1cc[c]c2ccc(CO)cc12 + hydrogen atom, [H]; 113.1
C-H: CC(C)c1cccc2[c]cc(CO)cc12 + hydrogen atom, [H]; 112.9
C-H: CC(C)c1cccc2c[c]c(CO)cc12 + hydrogen atom, [H]; 112.5
C-H: CC(C)c1cccc2ccc([CH]O)cc12 + hydrogen atom, [H]; 81.6
O-H: CC(C)c1cccc2ccc(C[O])cc12 + hydrogen atom, [H]; 104.2
C-H: CC(C)c1cccc2ccc(CO)[c]c12 + hydrogen atom, [H]; 110.8